**Proton affinities (calculated, isolated molecules, 298.15 K, ±0.6 kcal/mol)**

CC(=O)OCC(=O)C=CCS(C)(=O)=O:

ion formed: atom, proton affinity (kcal/mol)
CC(=[OH+])OCC(=O)C=CCS(C)(=O)=O: O, 212.9
CC(=O)OCC(=[OH+])C=CCS(C)(=O)=O: O, 211.5
CC(=O)OCC(=O)C=CCS(C)(=O)=[OH+]: O, 205.9
CC(=O)[OH+]CC(=O)C=CCS(C)(=O)=O: O, 194.7

COCOc1cccc(OC)c1:

COc1cccc(OC[OH+]C)c1: O, 195.0
COC[OH+]c1cccc(OC)c1: O, 192.6
COCOc1cccc([OH+]C)c1: O, 190.6